**Calculated conformers of N#C[C@@H]1[C@@H](OCCO)[C@H](S(N)(=O)=O)C[C@H]1C#Cc1cn[nH]c1 (gas phase, atoms numbered as in the SMILES, hydrogens last, machine-learned potential, ±0.004 eV)**

{"conformer": "1", "shape": "C3-C4-O5-C6 -83°; C4-O5-C6-C7 -142°; O5-C6-C7-O8 61°; C6-C7-O8-H29 -49°; C4-C9-S10-N11 58°", "relative_energy_ev": 0.000}
{"conformer": "2", "shape": "C3-C4-O5-C6 -99°; C4-O5-C6-C7 -74°; O5-C6-C7-O8 -62°; C6-C7-O8-H29 173°; C4-C9-S10-N11 77°; hydrogen bond N11-H···O8 1.99 Å", "relative_energy_ev": 0.009}
{"conformer": "3", "shape": "C3-C4-O5-C6 -164°; C4-O5-C6-C7 170°; O5-C6-C7-O8 -63°; C6-C7-O8-H29 53°; C4-C9-S10-N11 -64°", "relative_energy_ev": 0.044}
{"conformer": "4", "shape": "C3-C4-O5-C6 -164°; C4-O5-C6-C7 171°; O5-C6-C7-O8 -64°; C6-C7-O8-H29 54°; C4-C9-S10-N11 60°", "relative_energy_ev": 0.062}
{"conformer": "5", "shape": "C3-C4-O5-C6 -76°; C4-O5-C6-C7 -177°; O5-C6-C7-O8 -63°; C6-C7-O8-H29 58°; C4-C9-S10-N11 174°", "relative_energy_ev": 0.063}